**Enthalpies of homolysis (calculated, isolated molecules, 298.15 K, machine-learned potential, ±0.5 kcal/mol)**

**CCc1cnccc1C#N**

bond: radicals formed, enthalpy of homolysis (kcal/mol)
- C-C: [CH3] + [CH2]c1cnccc1C#N, 77.7
- C-H: C[CH]c1cnccc1C#N + [H], 87.4
- C-H: [CH2]Cc1cnccc1C#N + [H], 102.4
- C-C: [CH2]C + N#Cc1[c]cncc1, 106.2
- C-H: CCc1[c]nccc1C#N + [H], 107.6
- C-H: CCc1cn[c]cc1C#N + [H], 108.3
- C-H: CCc1cnc[c]c1C#N + [H], 114.7
- C-C: CCc1[c]ccnc1 + [C]#N, 132.1

**CCc1cnccc1C(=O)O**

- C-C: [CH3] + [CH2]c1cnccc1C(=O)O, 77.3
- C-H: C[CH]c1cnccc1C(=O)O + [H], 87.8
- C-H: [CH2]Cc1cnccc1C(=O)O + [H], 102.0
- C-C: [CH2]C + O=C(O)c1[c]cncc1, 102.8
- C-C: CCc1[c]ccnc1 + O=[C]O, 103.0
- C-H: CCc1[c]nccc1C(=O)O + [H], 107.4
- C-H: CCc1cn[c]cc1C(=O)O + [H], 108.2
- C-O: CCc1cnccc1[C]=O + [OH], 108.5
- O-H: CCc1cnccc1C([O])=O + [H], 109.2
- C-H: CCc1cnc[c]c1C(=O)O + [H], 113.8

**CCc1cnccc1C(C)C**

- C-C: C[CH]c1ccncc1CC + [CH3], 76.5
- C-C: [CH3] + [CH2]c1cnccc1C(C)C, 77.5
- C-H: C[CH]c1cnccc1C(C)C + [H], 88.1
- C-H: CCc1cnccc1[C](C)C + [H], 90.8
- C-C: CCc1[c]ccnc1 + C[CH]C, 99.5
- C-H: [CH2]Cc1cnccc1C(C)C + [H], 101.3
- C-H: [CH2]C(C)c1ccncc1CC + [H], 101.5
- C-C: [CH2]C + CC(C)c1[c]cncc1, 101.7
- C-H: CCc1[c]nccc1C(C)C + [H], 106.7
- C-H: CCc1cn[c]cc1C(C)C + [H], 107.5
- C-H: CCc1cnc[c]c1C(C)C + [H], 112.0

**CCc1cnccc1C(F)(F)F**

- C-C: [CH3] + [CH2]c1cnccc1C(F)(F)F, 77.8
- C-H: C[CH]c1cnccc1C(F)(F)F + [H], 88.0
- C-H: [CH2]Cc1cnccc1C(F)(F)F + [H], 102.3
- C-C: [CH2]C + FC(F)(F)c1[c]cncc1, 104.0
- C-H: CCc1[c]nccc1C(F)(F)F + [H], 107.4
- C-C: CCc1[c]ccnc1 + F[C](F)F, 107.7
- C-H: CCc1cn[c]cc1C(F)(F)F + [H], 108.3
- C-H: CCc1cnc[c]c1C(F)(F)F + [H], 114.3
- C-F: CCc1cnccc1[C](F)F + [F], 119.1

**CCc1cnccc1CO**

- C-C: [CH3] + [CH2]c1cnccc1CO, 77.4
- C-O: [CH2]c1ccncc1CC + [OH], 81.5
- C-H: CCc1cnccc1[CH]O + [H], 82.7
- C-H: C[CH]c1cnccc1CO + [H], 87.6
- C-C: CCc1[c]ccnc1 + [CH2]O, 97.9
- C-H: [CH2]Cc1cnccc1CO + [H], 102.0
- C-C: [CH2]C + OCc1[c]cncc1, 102.2
- O-H: CCc1cnccc1C[O] + [H], 105.1
- C-H: CCc1[c]nccc1CO + [H], 106.9
- C-H: CCc1cn[c]cc1CO + [H], 107.6
- C-H: CCc1cnc[c]c1CO + [H], 112.7

**CCc1cnccc1Cl**

- C-C: [CH3] + [CH2]c1cnccc1Cl, 78.1
- C-H: C[CH]c1cnccc1Cl + [H], 88.2
- C-Cl: CCc1[c]ccnc1 + [Cl], 96.6
- C-H: [CH2]Cc1cnccc1Cl + [H], 102.2
- C-C: [CH2]C + Clc1[c]cncc1, 105.5
- C-H: CCc1[c]nccc1Cl + [H], 107.2
- C-H: CCc1cn[c]cc1Cl + [H], 107.8
- C-H: CCc1cnc[c]c1Cl + [H], 114.6